Conformers, computed (isolated molecules, atoms numbered as in the SMILES, hydrogens last, ±0.4 kJ/mol)

C#Cc1nncc(CCc2ccc3c(F)cncc3c2OCC)n1:

conformer: shape | ΔE (kJ/mol)
- 1: C6-C7-C8-C9 -88°; C7-C8-C9-C10 -64°; C8-C9-C10-C11 -89°; C19-C20-O21-C22 -84°; C20-O21-C22-C23 176° | 0.00
- 2: C6-C7-C8-C9 -116°; C7-C8-C9-C10 57°; C8-C9-C10-C11 -101°; C19-C20-O21-C22 -85°; C20-O21-C22-C23 179° | 2.21
- 3: C6-C7-C8-C9 101°; C7-C8-C9-C10 -176°; C8-C9-C10-C11 -101°; C19-C20-O21-C22 -85°; C20-O21-C22-C23 -176° | 5.99
- 4: C6-C7-C8-C9 110°; C7-C8-C9-C10 166°; C8-C9-C10-C11 71°; C19-C20-O21-C22 -94°; C20-O21-C22-C23 -176° | 8.43
- 5: C6-C7-C8-C9 -98°; C7-C8-C9-C10 -178°; C8-C9-C10-C11 72°; C19-C20-O21-C22 -87°; C20-O21-C22-C23 175° | 10.45

c1ccc(O[C@H]2CC[C@@H]2C2CCC2)cc1:

- 1: C3-C4-O5-C6 178°; C4-O5-C6-C7 76°; C8-C9-C10-C11 -178° | 0.00
- 2: C3-C4-O5-C6 -1°; C4-O5-C6-C7 76°; C8-C9-C10-C11 -52° | 0.06
- 3: C3-C4-O5-C6 179°; C4-O5-C6-C7 75°; C8-C9-C10-C11 -51° | 0.94
- 4: C3-C4-O5-C6 179°; C4-O5-C6-C7 75°; C8-C9-C10-C11 -39° | 4.26
- 5: C3-C4-O5-C6 -57°; C4-O5-C6-C7 -177°; C8-C9-C10-C11 69° | 5.49

C=C[C@H](O/C=C/C(N)=O)C(F)F:

- 1: C1-C2-C3-O4 3°; C2-C3-O4-C5 82°; C3-O4-C5-C6 -177°; C5-C6-C7-N8 179°; C6-C7-N8-H19 -175° | 0.00
- 2: C1-C2-C3-O4 -140°; C2-C3-O4-C5 76°; C3-O4-C5-C6 -1°; C5-C6-C7-N8 179°; C6-C7-N8-H19 -14° | 0.67
- 3: C1-C2-C3-O4 -2°; C2-C3-O4-C5 147°; C3-O4-C5-C6 174°; C5-C6-C7-N8 179°; C6-C7-N8-H19 10° | 1.67
- 4: C1-C2-C3-O4 -6°; C2-C3-O4-C5 157°; C3-O4-C5-C6 0°; C5-C6-C7-N8 -180°; C6-C7-N8-H19 -7° | 5.45
- 5: C1-C2-C3-O4 -129°; C2-C3-O4-C5 156°; C3-O4-C5-C6 169°; C5-C6-C7-N8 180°; C6-C7-N8-H19 3° | 6.41

CS(=O)(=O)CC(=O)Nc1cccc(S)c1:

- 1: C1-S2-C5-C6 -55°; S2-C5-C6-O7 129°; C5-C6-N8-C9 178°; C6-N8-C9-C10 -171°; C12-C13-S14-H25 -177°; hydrogen bond N8-H···O3 2.03 Å | 0.00
- 2: C1-S2-C5-C6 55°; S2-C5-C6-O7 -127°; C5-C6-N8-C9 -178°; C6-N8-C9-C10 174°; C12-C13-S14-H25 4°; hydrogen bond N8-H···O3 2.04 Å | 1.32
- 3: C1-S2-C5-C6 55°; S2-C5-C6-O7 -129°; C5-C6-N8-C9 -179°; C6-N8-C9-C10 -9°; C12-C13-S14-H25 3°; hydrogen bond N8-H···O3 2.03 Å | 1.91

OC[C@H]1N[C@H]1c1ccc(C(F)(F)F)cc1:

- 1: H16-O1-C2-C3 -59°; O1-C2-C3-N4 71°; N4-C5-C6-C7 -9°; C8-C9-C10-F11 -105° | 0.00
- 2: H16-O1-C2-C3 177°; O1-C2-C3-N4 -158°; N4-C5-C6-C7 167°; C8-C9-C10-F11 -101° | 4.73
- 3: H16-O1-C2-C3 -176°; O1-C2-C3-N4 88°; N4-C5-C6-C7 -7°; C8-C9-C10-F11 -105° | 7.34
- 4: H16-O1-C2-C3 -74°; O1-C2-C3-N4 -158°; N4-C5-C6-C7 -10°; C8-C9-C10-F11 -49° | 8.15
- 5: H16-O1-C2-C3 -78°; O1-C2-C3-N4 -26°; N4-C5-C6-C7 -39°; C8-C9-C10-F11 26°; hydrogen bond N4-H···O1 2.30 Å | 12.66